Conformers of CN(/C=N/O)[C@@]1(N)CC[C@H](CN)C[C@@H]([C@@H](O)c2nccs2)S1, calculated (gas phase, atoms numbered as in the SMILES, hydrogens last, machine-learned potential, ±0.004 eV)

conformer: shape | relative energy (eV)
- 1: C1-N2-C3-N4 -9°; C3-N4-O5-H27 -177°; C1-N2-C6-N7 40°; N2-C6-N7-H28 -72°; C9-C10-C11-N12 68° | 0.000
- 2: C1-N2-C3-N4 6°; C3-N4-O5-H27 177°; C1-N2-C6-N7 46°; N2-C6-N7-H28 -83°; C9-C10-C11-N12 -59° | 0.007
- 3: C1-N2-C3-N4 -8°; C3-N4-O5-H27 -179°; C1-N2-C6-N7 179°; N2-C6-N7-H28 -176°; C9-C10-C11-N12 161° | 0.077
- 4: C1-N2-C3-N4 8°; C3-N4-O5-H27 178°; C1-N2-C6-N7 -167°; N2-C6-N7-H28 -79°; C9-C10-C11-N12 175° | 0.079
- 5: C1-N2-C3-N4 8°; C3-N4-O5-H27 177°; C1-N2-C6-N7 173°; N2-C6-N7-H28 -68°; C9-C10-C11-N12 179°; hydrogen bond O16-H···N18 2.28 Å | 0.111